Conformers of COC[C@](C)(CSC)[C@H]1C[C@@H](Br)[C@H](O)S1 (computed, isolated molecules, atoms numbered as in the SMILES, hydrogens last, from a machine-learned potential, ±0.004 eV):

conformer	shape	relative energy (eV)
1	C1-O2-C3-C4 175°; O2-C3-C4-C5 -179°; C3-C4-C6-S7 57°; C4-C6-S7-C8 -97°; C3-C4-C9-C10 -177°	0.000
2	C1-O2-C3-C4 178°; O2-C3-C4-C5 61°; C3-C4-C6-S7 -65°; C4-C6-S7-C8 174°; C3-C4-C9-C10 177°	0.012
3	C1-O2-C3-C4 -180°; O2-C3-C4-C5 -180°; C3-C4-C6-S7 60°; C4-C6-S7-C8 -178°; C3-C4-C9-C10 -178°	0.021
4	C1-O2-C3-C4 -174°; O2-C3-C4-C5 177°; C3-C4-C6-S7 64°; C4-C6-S7-C8 94°; C3-C4-C9-C10 68°	0.035
5	C1-O2-C3-C4 177°; O2-C3-C4-C5 -43°; C3-C4-C6-S7 71°; C4-C6-S7-C8 -172°; C3-C4-C9-C10 -56°	0.052